**Proton affinities of CC(C)(C)CC#N (computed, gas phase, 298.15 K, ±0.4 kcal/mol)**

ion formed,atom,proton affinity (kcal/mol)
CC(C)(C)CC#[NH+],N,192.8